## Conformers (computed, isolated molecules, atoms numbered as in the SMILES, hydrogens last, machine-learned potential, ±0.4 kJ/mol)

### CSc1cc([C@@](O)(c2cccc(F)c2)C(C)C)nc(C#N)n1

| conformer | shape | ΔE (kJ/mol) |
| --- | --- | --- |
| 1 | C1-S2-C3-C4 179°; C4-C5-C6-O7 -175°; C5-C6-O7-H27 -7°; C5-C6-C8-C9 85°; C5-C6-C15-C16 179°; hydrogen bond O7-H···N18 1.92 Å | 0.0 |
| 2 | C1-S2-C3-C4 -180°; C4-C5-C6-O7 167°; C5-C6-O7-H27 13°; C5-C6-C8-C9 75°; C5-C6-C15-C16 180°; hydrogen bond O7-H···N18 1.93 Å | 0.6 |
| 3 | C1-S2-C3-C4 -180°; C4-C5-C6-O7 -19°; C5-C6-O7-H27 -76°; C5-C6-C8-C9 62°; C5-C6-C15-C16 61° | 1.2 |
| 4 | C1-S2-C3-C4 180°; C4-C5-C6-O7 -159°; C5-C6-O7-H27 -25°; C5-C6-C8-C9 -49°; C5-C6-C15-C16 -59°; hydrogen bond O7-H···N18 2.01 Å | 12.3 |
| 5 | C1-S2-C3-C4 179°; C4-C5-C6-O7 151°; C5-C6-O7-H27 36°; C5-C6-C8-C9 -149°; C5-C6-C15-C16 -81°; hydrogen bond O7-H···N18 2.03 Å | 14.1 |

### CSc1cc([C@@H](Oc2nnn[nH]2)[Si](C)(C)C)cnn1

| conformer | shape | ΔE (kJ/mol) |
| --- | --- | --- |
| 1 | C1-S2-C3-C4 180°; C4-C5-C6-O7 -31°; C5-C6-O7-C8 -76°; C6-O7-C8-N9 -4°; C5-C6-Si13-C14 -63° | 0.0 |
| 2 | C1-S2-C3-C4 179°; C4-C5-C6-O7 -24°; C5-C6-O7-C8 -142°; C6-O7-C8-N9 2°; C5-C6-Si13-C14 -172° | 1.0 |
| 3 | C1-S2-C3-C4 -180°; C4-C5-C6-O7 -25°; C5-C6-O7-C8 -141°; C6-O7-C8-N9 2°; C5-C6-Si13-C14 -55° | 1.0 |
| 4 | C1-S2-C3-C4 -179°; C4-C5-C6-O7 152°; C5-C6-O7-C8 -141°; C6-O7-C8-N9 0°; C5-C6-Si13-C14 -54° | 2.2 |

### CSc1cc(C)c([Si](C)(C)CO)nn1

| conformer | shape | ΔE (kJ/mol) |
| --- | --- | --- |
| 1 | C1-S2-C3-C4 -179°; C5-C7-Si8-C9 74°; C7-Si8-C11-O12 -56°; Si8-C11-O12-H30 57°; hydrogen bond O12-H···N13 2.02 Å | 0.0 |
| 2 | C1-S2-C3-C4 180°; C5-C7-Si8-C9 -43°; C7-Si8-C11-O12 -65°; Si8-C11-O12-H30 179° | 10.7 |
| 3 | C1-S2-C3-C4 179°; C5-C7-Si8-C9 -159°; C7-Si8-C11-O12 -45°; Si8-C11-O12-H30 -167° | 14.6 |
| 4 | C1-S2-C3-C4 179°; C5-C7-Si8-C9 -166°; C7-Si8-C11-O12 -176°; Si8-C11-O12-H30 -175° | 16.2 |

### CSc1cc(C)cc(S(=O)(=O)NC(C)C)c1

| conformer | shape | ΔE (kJ/mol) |
| --- | --- | --- |
| 1 | C1-S2-C3-C4 180°; C7-C8-S9-O10 -147°; C8-S9-N12-C13 -83°; S9-N12-C13-C14 -84° | 0.0 |
| 2 | C1-S2-C3-C4 -179°; C7-C8-S9-O10 11°; C8-S9-N12-C13 83°; S9-N12-C13-C14 85° | 0.1 |
| 3 | C1-S2-C3-C4 -177°; C7-C8-S9-O10 172°; C8-S9-N12-C13 -84°; S9-N12-C13-C14 151° | 0.4 |
| 4 | C1-S2-C3-C4 178°; C7-C8-S9-O10 8°; C8-S9-N12-C13 -93°; S9-N12-C13-C14 73° | 0.8 |
| 5 | C1-S2-C3-C4 1°; C7-C8-S9-O10 -35°; C8-S9-N12-C13 87°; S9-N12-C13-C14 -153° | 2.4 |

### CSc1cc(C)nc(O)c1NC(=O)[C@@H]1CCc2ccnnc21

| conformer | shape | ΔE (kJ/mol) |
| --- | --- | --- |
| 1 | C1-S2-C3-C4 108°; N7-C8-O9-H30 -153°; C8-C10-N11-C12 -39°; C10-N11-C12-O13 3°; N11-C12-C14-C15 -171°; hydrogen bond O9-H···O13 1.66 Å | 0.0 |
| 2 | C1-S2-C3-C4 -94°; N7-C8-O9-H30 -150°; C8-C10-N11-C12 -44°; C10-N11-C12-O13 7°; N11-C12-C14-C15 146°; hydrogen bond O9-H···O13 1.67 Å; hydrogen bond N11-H···N21 1.92 Å | 0.8 |
| 3 | C1-S2-C3-C4 90°; N7-C8-O9-H30 153°; C8-C10-N11-C12 40°; C10-N11-C12-O13 -6°; N11-C12-C14-C15 149°; hydrogen bond O9-H···O13 1.64 Å; hydrogen bond N11-H···N21 1.96 Å | 2.0 |
| 4 | C1-S2-C3-C4 -98°; N7-C8-O9-H30 -149°; C8-C10-N11-C12 -45°; C10-N11-C12-O13 8°; N11-C12-C14-C15 159°; hydrogen bond O9-H···O13 1.69 Å; hydrogen bond N11-H···N21 2.08 Å | 3.5 |
| 5 | C1-S2-C3-C4 -110°; N7-C8-O9-H30 155°; C8-C10-N11-C12 38°; C10-N11-C12-O13 -8°; N11-C12-C14-C15 105°; hydrogen bond O9-H···O13 1.64 Å | 5.3 |

### CSc1cc(/C=C/[Si](C)(C)C)cc(N(C)C)c1

| conformer | shape | ΔE (kJ/mol) |
| --- | --- | --- |
| 1 | C1-S2-C3-C4 0°; C4-C5-C6-C7 6°; C6-C7-Si8-C9 121°; C12-C13-N14-C15 19° | 0.0 |
| 2 | C1-S2-C3-C4 -4°; C4-C5-C6-C7 171°; C6-C7-Si8-C9 119°; C12-C13-N14-C15 18° | 0.9 |
| 3 | C1-S2-C3-C4 176°; C4-C5-C6-C7 -179°; C6-C7-Si8-C9 1°; C12-C13-N14-C15 -160° | 1.1 |
| 4 | C1-S2-C3-C4 -178°; C4-C5-C6-C7 -13°; C6-C7-Si8-C9 117°; C12-C13-N14-C15 -164° | 1.7 |
| 5 | C1-S2-C3-C4 94°; C4-C5-C6-C7 -167°; C6-C7-Si8-C9 124°; C12-C13-N14-C15 -163° | 5.5 |